Bond dissociation enthalpies (computed, gas phase, 298.15 K, some bonds left out, ±0.02 eV):

CC(=O)OCCS(C)=O:

bond: radicals formed, bond dissociation enthalpy (eV)
C-H: [CH2]S(=O)CCOC(C)=O + [H], 4.398
C-O: C[C]=O + CS(=O)CC[O], 4.330
C-H: CC(=O)OC[CH]S(C)=O + [H], 4.298
C-H: [CH2]C(=O)OCCS(C)=O + [H], 4.274
C-H: CC(=O)O[CH]CS(C)=O + [H], 4.199
C-C: [CH3] + CS(=O)CCO[C]=O, 4.131
C-C: [CH2]OC(C)=O + [CH2]S(C)=O, 3.876
C-O: CC([O])=O + [CH2]CS(C)=O, 3.786
C-S: [CH2]COC(C)=O + C[S]=O, 2.381
C-S: CC(=O)OCC[S]=O + [CH3], 2.369

FN1CCNCC1:

N-H: FN1CC[N]CC1 + [H], 4.043
C-H: FN1C[CH]NCC1 + [H], 3.981
F-N: [F] + C1CNCC[N]1, 3.005